Calculated conformers (gas phase, atoms numbered as in the SMILES, hydrogens last, from a machine-learned potential, ±0.004 eV):

CC#C/C=N\OC(=O)CCCl:

conformer  shape                                                                         relative energy (eV)
1          C4-N5-O6-C7 180°; N5-O6-C7-O8 180°; O6-C7-C9-C10 -180°; C7-C9-C10-Cl11 180°   0.000
2          C4-N5-O6-C7 -180°; N5-O6-C7-O8 -180°; O6-C7-C9-C10 180°; C7-C9-C10-Cl11 180°  0.001
3          C4-N5-O6-C7 -180°; N5-O6-C7-O8 0°; O6-C7-C9-C10 180°; C7-C9-C10-Cl11 -180°    0.010
4          C4-N5-O6-C7 -180°; N5-O6-C7-O8 0°; O6-C7-C9-C10 -180°; C7-C9-C10-Cl11 180°    0.010
5          C4-N5-O6-C7 -178°; N5-O6-C7-O8 -176°; O6-C7-C9-C10 170°; C7-C9-C10-Cl11 -74°  0.038

CC#C/C=N\OC(=O)COC(F)(F)F:

conformer  shape                                                                                             relative energy (eV)
1          C4-N5-O6-C7 -180°; N5-O6-C7-O8 180°; O6-C7-C9-O10 -178°; C7-C9-O10-C11 -98°; C9-O10-C11-F12 174°  0.000
2          C4-N5-O6-C7 -180°; N5-O6-C7-O8 -180°; O6-C7-C9-O10 180°; C7-C9-O10-C11 180°; C9-O10-C11-F12 60°   0.003
3          C4-N5-O6-C7 170°; N5-O6-C7-O8 -1°; O6-C7-C9-O10 2°; C7-C9-O10-C11 94°; C9-O10-C11-F12 70°         0.006
4          C4-N5-O6-C7 179°; N5-O6-C7-O8 -2°; O6-C7-C9-O10 177°; C7-C9-O10-C11 -94°; C9-O10-C11-F12 -67°     0.031
5          C4-N5-O6-C7 -180°; N5-O6-C7-O8 0°; O6-C7-C9-O10 180°; C7-C9-O10-C11 180°; C9-O10-C11-F12 -60°     0.037